Proton affinities, computed (isolated molecules, 298.15 K, machine-learned potential, ±2 kJ/mol)

**O=Cc1cc2cccc(S)c2[nH]1**

| ion formed | atom | proton affinity (kJ/mol) |
| --- | --- | --- |
| O=Cc1cc2cccc([SH2+])c2[nH]1 | S | 781.2 |

**CC(=O)C1Sc2onc(N(O)C=NO)c2C1(C(F)(F)F)C(F)(F)F**

| ion formed | atom | proton affinity (kJ/mol) |
| --- | --- | --- |
| CC(=O)C1Sc2o[nH+]c(N(O)C=NO)c2C1(C(F)(F)F)C(F)(F)F | N | 898.5 |
| CC(=O)C1Sc2onc(N(O)C=[NH+]O)c2C1(C(F)(F)F)C(F)(F)F | N | 892.4 |
| CC(=[OH+])C1Sc2onc(N(O)C=NO)c2C1(C(F)(F)F)C(F)(F)F | O | 805.2 |
| CC(=O)C1[SH+]c2onc(N(O)C=NO)c2C1(C(F)(F)F)C(F)(F)F | S | 759.7 |

**COC(=S)CC(C)=O**

| ion formed | atom | proton affinity (kJ/mol) |
| --- | --- | --- |
| COC(=[SH+])CC(C)=O | S | 870.9 |
| COC(=S)CC(C)=[OH+] | O | 840.1 |

**C=C(C=CN(C)C)c1ccco1**

| ion formed | atom | proton affinity (kJ/mol) |
| --- | --- | --- |
| C=C(C=C[NH+](C)C)c1ccco1 | N | 945.2 |

**CP(C)C=C(O)CC=O**

| ion formed | atom | proton affinity (kJ/mol) |
| --- | --- | --- |
| C[PH+](C)C=C(O)CC=O | P | 983.8 |
| CP(C)C=C(O)CC=[OH+] | O | 838.6 |
| CP(C)C=C([OH2+])CC=O | O | 837.6 |

**N#CC12CCCNC1CCCC(O)C2**

| ion formed | atom | proton affinity (kJ/mol) |
| --- | --- | --- |
| N#CC12CCC[NH2+]C1CCCC(O)C2 | N | 943.6 |
| [NH+]#CC12CCCNC1CCCC(O)C2 | N | 849.7 |